## Effects of one substituent, computed (gas phase, 298.15 K, ±2 kJ/mol)

### Bond dissociation enthalpy

| substituent | molecule | product | bond dissociation enthalpy (kJ/mol) |
| --- | --- | --- | --- |
| trimethylsilyl | C[Si](C)(C)C1C=CCC=C1 | C[Si](C)(C)C1[C]=CCC=C1 + [H] | 458.1 |
| ethyl | CCC1C=CCC=C1 | CCC1[C]=CCC=C1 + [H] | 458.8 |
| amino | NC1C=CCC=C1 | NC1[C]=CCC=C1 + [H] | 459.9 |
| chloromethyl | ClCC1C=CCC=C1 | ClCC1[C]=CCC=C1 + [H] | 460.5 |
| vinyl | C=CC1C=CCC=C1 | C=CC1[C]=CCC=C1 + [H] | 461.5 |
| 4-methoxyphenyl | COc1ccc(C2C=CCC=C2)cc1 | COc1ccc(C2[C]=CCC=C2)cc1 + [H] | 461.7 |
| 4-fluorophenyl | Fc1ccc(C2C=CCC=C2)cc1 | Fc1ccc(C2[C]=CCC=C2)cc1 + [H] | 462.1 |
| 4-cyanophenyl | N#Cc1ccc(C2C=CCC=C2)cc1 | N#Cc1ccc(C2[C]=CCC=C2)cc1 + [H] | 462.7 |
| methoxy | COC1C=CCC=C1 | COC1[C]=CCC=C1 + [H] | 462.9 |
| methylsulfinyl | CS(=O)C1C=CCC=C1 | CS(=O)C1[C]=CCC=C1 + [H] | 464.0 |
| methoxycarbonyl | COC(=O)C1C=CCC=C1 | COC(=O)C1[C]=CCC=C1 + [H] | 464.9 |
| methylsulfonyl | CS(=O)(=O)C1C=CCC=C1 | CS(=O)(=O)C1[C]=CCC=C1 + [H] | 469.7 |

| substituent | molecule | product | bond dissociation enthalpy (kJ/mol) |
| --- | --- | --- | --- |
| vinyl | C=CC(C)(C)CN(C)C | C=C[C](C)CN(C)C + [CH3] | 295.8 |
| ethynyl | C#CC(C)(C)CN(C)C | C#C[C](C)CN(C)C + [CH3] | 313.0 |
| formyl | CN(C)CC(C)(C)C=O | C[C](C=O)CN(C)C + [CH3] | 317.2 |
| methylthio | CSC(C)(C)CN(C)C | CS[C](C)CN(C)C + [CH3] | 334.1 |
| mercapto | CN(C)CC(C)(C)S | C[C](S)CN(C)C + [CH3] | 335.7 |
| isopropyl | CC(C)C(C)(C)CN(C)C | C[C](CN(C)C)C(C)C + [CH3] | 347.6 |
| benzyl | CN(C)CC(C)(C)Cc1ccccc1 | C[C](Cc1ccccc1)CN(C)C + [CH3] | 349.9 |
| nitro | CN(C)CC(C)(C)[N+](=O)[O-] | C[C](CN(C)C)[N+](=O)[O-] + [CH3] | 351.1 |
| ethyl | CCC(C)(C)CN(C)C | CC[C](C)CN(C)C + [CH3] | 354.3 |
| aminomethyl | CN(C)CC(C)(C)CN | C[C](CN)CN(C)C + [CH3] | 361.5 |
| bromo | CN(C)CC(C)(C)Br | C[C](Br)CN(C)C + [CH3] | 363.7 |
| acetoxy | CC(=O)OC(C)(C)CN(C)C | C[C](CN(C)C)OC(C)=O + [CH3] | 366.7 |

### Deprotonation enthalpy

| substituent | molecule | product | deprotonation enthalpy (kJ/mol) |
| --- | --- | --- | --- |
| trifluoromethyl | CC(=O)CNCC(F)(F)F | CC(=O)C[N-]CC(F)(F)F | 1543.2 |
| acetyl | CC(=O)CNCC(C)=O | CC(=O)C[N-]CC(C)=O | 1550.0 |
| acetamido | CC(=O)CNCNC(C)=O | CC(=O)C[N-]CNC(C)=O | 1560.3 |
| methoxy | COCNCC(C)=O | COC[N-]CC(C)=O | 1565.2 |
| phenyl | CC(=O)CNCc1ccccc1 | CC(=O)C[N-]Cc1ccccc1 | 1568.1 |
| benzyl | CC(=O)CNCCc1ccccc1 | CC(=O)C[N-]CCc1ccccc1 | 1568.6 |
| methoxycarbonyl | COC(=O)CNCC(C)=O | COC(=O)C[N-]CC(C)=O | 1575.1 |
| isopropyl | CC(=O)CNCC(C)C | CC(=O)C[N-]CC(C)C | 1582.9 |
| cyclopropyl | CC(=O)CNCC1CC1 | CC(=O)C[N-]CC1CC1 | 1583.7 |
| dimethylamino | CC(=O)CNCN(C)C | CC(=O)C[N-]CN(C)C | 1585.0 |
| methyl | CCNCC(C)=O | CC[N-]CC(C)=O | 1592.5 |
| H | CNCC(C)=O | C[N-]CC(C)=O | 1598.8 |